# Bond dissociation enthalpies (computed, gas phase, 298.15 K, ±2 kJ/mol)

## FC(F)(F)C(=S)Cc1cccs1

bond: radicals formed | bond dissociation enthalpy (kJ/mol)
- C-F: [F] + F[C](F)C(=S)Cc1cccs1 | 435
- C-C: F[C](F)F + S=[C]Cc1cccs1 | 363
- C-C: FC(F)(F)[C]=S + [CH2]c1cccs1 | 298
- C-C: [CH2]C(=S)C(F)(F)F + [c]1cccs1 | 361
- C-H: FC(F)(F)C(=S)[CH]c1cccs1 + [H] | 287
- C-H: FC(F)(F)C(=S)Cc1[c]ccs1 + [H] | 485
- C-H: FC(F)(F)C(=S)Cc1c[c]cs1 + [H] | 484
- C-H: FC(F)(F)C(=S)Cc1cc[c]s1 + [H] | 493

## CNC1CC(O)SCN1

- C-N: [CH3] + [NH]C1CC(O)SCN1 | 345
- C-N: C[NH] + OC1C[CH]NCS1 | 357
- C-O: CNC1C[CH]SCN1 + [OH] | 376
- C-H: [CH2]NC1CC(O)SCN1 + [H] | 395
- N-H: C[N]C1CC(O)SCN1 + [H] | 402
- C-H: CN[C]1CC(O)SCN1 + [H] | 383
- C-H: CNC1[CH]C(O)SCN1 + [H] | 416
- C-H: CNC1C[C](O)SCN1 + [H] | 385
- O-H: CNC1CC([O])SCN1 + [H] | 430
- C-H: CNC1CC(O)S[CH]N1 + [H] | 381
- N-H: CNC1CC(O)SC[N]1 + [H] | 402

## N#CC1CC(CN)CO1

- C-C: [C]#N + NCC1C[CH]OC1 | 473
- C-C: N#CC1C[CH]CO1 + [CH2]N | 340
- C-N: [CH2]C1COC(C#N)C1 + [NH2] | 361
- C-H: N#C[C]1CC(CN)CO1 + [H] | 355
- C-H: N#CC1[CH]C(CN)CO1 + [H] | 417
- C-H: N#CC1C[C](CN)CO1 + [H] | 407
- C-H: N#CC1CC([CH]N)CO1 + [H] | 383
- N-H: N#CC1CC(C[NH])CO1 + [H] | 419
- C-H: N#CC1CC(CN)[CH]O1 + [H] | 396

## O=C(Nc1ccnc2nn[nH]c12)C1NCCC2NCCC21F

- C-N: O=[C]C1NCCC2NCCC12F + [NH]c1ccnc2nn[nH]c12 | 375
- C-N: [NH]C(=O)C1NCCC2NCCC21F + [c]1ccnc2nn[nH]c12 | 493
- C-C: O=[C]Nc1ccnc2nn[nH]c12 + FC12[CH]NCCC1NCC2 | 356
- C-F: O=C(Nc1ccnc2nn[nH]c12)C1NCCC2NCC[C]21 + [F] | 481
- N-H: O=C([N]c1ccnc2nn[nH]c12)C1NCCC2NCCC21F + [H] | 428
- C-H: O=C(Nc1[c]cnc2nn[nH]c12)C1NCCC2NCCC21F + [H] | 479
- C-H: O=C(Nc1c[c]nc2nn[nH]c12)C1NCCC2NCCC21F + [H] | 452
- N-H: O=C(Nc1ccnc2c1[N]N=N2)C1NCCC2NCCC21F + [H] | 441
- C-H: O=C(Nc1ccnc2nn[nH]c12)[C]1NCCC2NCCC12F + [H] | 337
- N-H: O=C(Nc1ccnc2nn[nH]c12)C1[N]CCC2NCCC21F + [H] | 399
- C-H: O=C(Nc1ccnc2nn[nH]c12)C1N[CH]CC2NCCC21F + [H] | 395
- C-H: O=C(Nc1ccnc2nn[nH]c12)C1NC[CH]C2NCCC21F + [H] | 423
- C-H: O=C(Nc1ccnc2nn[nH]c12)C1NCC[C]2NCCC21F + [H] | 371
- N-H: O=C(Nc1ccnc2nn[nH]c12)C1NCCC2[N]CCC21F + [H] | 393
- C-H: O=C(Nc1ccnc2nn[nH]c12)C1NCCC2N[CH]CC21F + [H] | 384
- C-H: O=C(Nc1ccnc2nn[nH]c12)C1NCCC2NC[CH]C21F + [H] | 416

## NCCNC(=O)c1cccc(CN)c1

- C-N: [NH2] + [CH2]CNC(=O)c1cccc(CN)c1 | 368
- C-C: [CH2]N + [CH2]NC(=O)c1cccc(CN)c1 | 323
- C-N: [CH2]CN + [NH]C(=O)c1cccc(CN)c1 | 404
- C-N: [NH]CCN + NCc1cccc([C]=O)c1 | 405
- C-C: NCCN[C]=O + NCc1c[c]ccc1 | 424
- C-C: NCCNC(=O)c1c[c]ccc1 + [CH2]N | 399
- C-N: [CH2]c1cccc(C(=O)NCCN)c1 + [NH2] | 307
- N-H: [NH]CCNC(=O)c1cccc(CN)c1 + [H] | 418
- C-H: N[CH]CNC(=O)c1cccc(CN)c1 + [H] | 382
- C-H: NC[CH]NC(=O)c1cccc(CN)c1 + [H] | 383
- N-H: NCC[N]C(=O)c1cccc(CN)c1 + [H] | 447
- C-H: NCCNC(=O)c1[c]ccc(CN)c1 + [H] | 466
- C-H: NCCNC(=O)c1c[c]cc(CN)c1 + [H] | 471
- C-H: NCCNC(=O)c1cc[c]c(CN)c1 + [H] | 471
- C-H: N[CH]c1cccc(C(=O)NCCN)c1 + [H] | 341
- N-H: [NH]Cc1cccc(C(=O)NCCN)c1 + [H] | 421
- C-H: NCCNC(=O)c1[c]c(CN)ccc1 + [H] | 464

## Cc1ccc2ccc(N(C)C)nc2c1

- C-C: [CH3] + CN(C)c1ccc2cc[c]cc2n1 | 432
- C-N: Cc1ccc2cc[c]nc2c1 + C[N]C | 400
- C-N: C[N]c1ccc2ccc(C)cc2n1 + [CH3] | 310
- C-H: [CH2]c1ccc2ccc(N(C)C)nc2c1 + [H] | 373
- C-H: Cc1[c]cc2ccc(N(C)C)nc2c1 + [H] | 473
- C-H: Cc1c[c]c2ccc(N(C)C)nc2c1 + [H] | 470
- C-H: Cc1ccc2[c]cc(N(C)C)nc2c1 + [H] | 469
- C-H: Cc1ccc2c[c]c(N(C)C)nc2c1 + [H] | 463
- C-H: [CH2]N(C)c1ccc2ccc(C)cc2n1 + [H] | 378
- C-H: Cc1[c]c2nc(N(C)C)ccc2cc1 + [H] | 479

## COC(=O)c1ccc(S)nn1

- C-O: [CH3] + [O]C(=O)c1ccc(S)nn1 | 371
- C-O: C[O] + O=[C]c1ccc(S)nn1 | 423
- C-C: CO[C]=O + Sc1cc[c]nn1 | 426
- C-S: COC(=O)c1cc[c]nn1 + [SH] | 364
- C-H: [CH2]OC(=O)c1ccc(S)nn1 + [H] | 416
- C-H: COC(=O)c1[c]cc(S)nn1 + [H] | 476
- C-H: COC(=O)c1c[c]c(S)nn1 + [H] | 468
- S-H: COC(=O)c1ccc([S])nn1 + [H] | 369